# Bond dissociation enthalpy by substituent (computed, isolated molecules, 298.15 K, from a machine-learned potential, ±0.5 kcal/mol)

substituent	molecule	product	bond dissociation enthalpy (kcal/mol)
methylthio	CSCC(=O)OC[SiH3]	CSC[C]=O + [O]C[SiH3]	92.2
vinyl	C=CCC(=O)OC[SiH3]	C=CC[C]=O + [O]C[SiH3]	92.5
H	CC(=O)OC[SiH3]	C[C]=O + [O]C[SiH3]	92.5
4-methylphenyl	Cc1ccc(CC(=O)OC[SiH3])cc1	Cc1ccc(C[C]=O)cc1 + [O]C[SiH3]	92.7
fluoromethyl	O=C(CCF)OC[SiH3]	O=[C]CCF + [O]C[SiH3]	93.3
carbamoyl	NC(=O)CC(=O)OC[SiH3]	NC(=O)C[C]=O + [O]C[SiH3]	93.9

substituent	molecule	product	bond dissociation enthalpy (kcal/mol)
amino	NC(=O)CCC(N)=O	NC(=O)[CH]CC(N)=O + [H]	93.4
hydroxy	NC(=O)CCC(=O)O	NC(=O)[CH]CC(=O)O + [H]	94.7
4-(trifluoromethyl)phenyl	NC(=O)CCC(=O)c1ccc(C(F)(F)F)cc1	NC(=O)[CH]CC(=O)c1ccc(C(F)(F)F)cc1 + [H]	94.9
allyl	C=CCC(=O)CCC(N)=O	C=CCC(=O)C[CH]C(N)=O + [H]	94.9
H	NC(=O)CCC=O	NC(=O)[CH]CC=O + [H]	95.5
methyl	CC(=O)CCC(N)=O	CC(=O)C[CH]C(N)=O + [H]	95.8

substituent	molecule	product	bond dissociation enthalpy (kcal/mol)
ethynyl	C#CC1CCN(C)C1	C#C[C]1CCN(C)C1 + [H]	85.8
methylthio	CSC1CCN(C)C1	CS[C]1CCN(C)C1 + [H]	91.6
mercapto	CN1CCC(S)C1	CN1CC[C](S)C1 + [H]	92.4
carbamoyl	CN1CCC(C(N)=O)C1	CN1CC[C](C(N)=O)C1 + [H]	92.9
nitro	CN1CCC([N+](=O)[O-])C1	CN1CC[C]([N+](=O)[O-])C1 + [H]	93.3
cyclopropyl	CN1CCC(C2CC2)C1	CN1CC[C](C2CC2)C1 + [H]	94.4
acetamido	CC(=O)NC1CCN(C)C1	CC(=O)N[C]1CCN(C)C1 + [H]	95.0
methoxy	COC1CCN(C)C1	CO[C]1CCN(C)C1 + [H]	95.2
tert-butyl	CN1CCC(C(C)(C)C)C1	CN1CC[C](C(C)(C)C)C1 + [H]	95.5
benzyl	CN1CCC(Cc2ccccc2)C1	CN1CC[C](Cc2ccccc2)C1 + [H]	96.4
hydroxymethyl	CN1CCC(CO)C1	CN1CC[C](CO)C1 + [H]	99.4
fluoro	CN1CCC(F)C1	CN1CC[C](F)C1 + [H]	99.5